**Electron affinities of radicals, calculated (gas phase, 298.15 K, machine-learned potential, ±0.5 kcal/mol)**

radical,anion,electron affinity (kcal/mol)
[NH]C(=O)c1csc(CO)n1,[NH-]C(=O)c1csc(CO)n1,74.4
NC(=O)c1csc(C[O])n1,NC(=O)c1csc(C[O-])n1,64.7